Bonds broken and formed, computed (gas phase, 298.15 K, bond dissociation enthalpies in kcal/mol, machine-learned potential, ±0.5 kcal/mol)

CN(C[N+](=O)[O-])C(=O)CS + Br -> CBr + O=C(CS)NC[N+](=O)[O-]; broken C-N in CN(C[N+](=O)[O-])C(=O)CS 91.9, Br-H in Br 87.2; formed C-Br in CBr 70.2, N-H in O=C(CS)NC[N+](=O)[O-] 111.4; ΔH 179.1 - 181.6 = -2.5 kcal/mol